**Bond lengths and angles, calculated (gas phase, atoms numbered as in the SMILES, hydrogens last)**

**CS(=O)(=O)C/N=C/C(F)F**

bond	length (Å)
C1-S2	1.762
S2=O3	1.432
S2=O4	1.432
S2-C5	1.793
C5-N6	1.440
N6=C7	1.266
C7-C8	1.498
C8-F9	1.353
C8-F10	1.357
C1-H11	1.086
C1-H12	1.086
C1-H13	1.087
C5-H14	1.088
C5-H15	1.095
C7-H16	1.092
C8-H17	1.087

angle	value (degrees)
C1-S2-O3	108.5
C1-S2-O4	109.1
C1-S2-C5	103.6
O3-S2-O4	120.6
O3-S2-C5	107.4
O4-S2-C5	106.3
S2-C5-N6	110.2
C5-N6-C7	116.7
N6-C7-C8	118.9
C7-C8-F9	109.4
C7-C8-F10	108.9
F9-C8-F10	107.2

**CS(=O)(=O)C/N=C\C(F)F**

bond	length (Å)
C1-S2	1.761
S2=O3	1.431
S2=O4	1.436
S2-C5	1.792
C5-N6	1.447
N6=C7	1.269
C7-C8	1.516
C8-F9	1.352
C8-F10	1.362
C1-H11	1.086
C1-H12	1.086
C1-H13	1.087
C5-H14	1.087
C5-H15	1.092
C7-H16	1.086
C8-H17	1.088

angle	value (degrees)
C1-S2-O3	109.2
C1-S2-O4	108.3
C1-S2-C5	104.0
O3-S2-O4	120.3
O3-S2-C5	106.8
O4-S2-C5	107.1
S2-C5-N6	110.2
C5-N6-C7	119.1
N6-C7-C8	127.2
C7-C8-F9	108.2
C7-C8-F10	109.8
F9-C8-F10	107.5

**CS(=O)(=O)C/N=C/[C@H]1CO1**

bond	length (Å)
C1-S2	1.762
S2=O3	1.433
S2=O4	1.434
S2-C5	1.793
C5-N6	1.440
N6=C7	1.271
C7-C8	1.472
C8-C9	1.467
C9-O10	1.423
O10-C8	1.431
C1-H11	1.086
C1-H12	1.086
C1-H13	1.087
C5-H14	1.088
C5-H15	1.095
C7-H16	1.094
C8-H17	1.082
C9-H18	1.083
C9-H19	1.081

angle	value (degrees)
C1-S2-O3	109.0
C1-S2-O4	108.3
C1-S2-C5	103.6
O3-S2-O4	120.4
O3-S2-C5	106.8
O4-S2-C5	107.4
S2-C5-N6	110.3
C5-N6-C7	115.8
N6-C7-C8	120.8
C7-C8-C9	118.9
C7-C8-O10	114.6
C9-C8-O10	58.8
C8-C9-O10	59.4
C9-O10-C8	61.9

**CS(=O)(=O)C/N=C\C=O**

bond	length (Å)
C1-S2	1.761
S2=O3	1.435
S2=O4	1.432
S2-C5	1.795
C5-N6	1.445
N6=C7	1.275
C7-C8	1.498
C8=O9	1.209
C1-H10	1.087
C1-H11	1.086
C1-H12	1.086
C5-H13	1.091
C5-H14	1.087
C7-H15	1.087
C8-H16	1.096

angle	value (degrees)
C1-S2-O3	108.4
C1-S2-O4	109.3
C1-S2-C5	103.6
O3-S2-O4	120.4
O3-S2-C5	107.1
O4-S2-C5	106.7
S2-C5-N6	110.9
C5-N6-C7	119.7
N6-C7-C8	129.1
C7-C8-O9	119.3

**CS(=O)(=O)C/N=C/CO**

bond	length (Å)
C1-S2	1.762
S2=O3	1.434
S2=O4	1.433
S2-C5	1.794
C5-N6	1.440
N6=C7	1.270
C7-C8	1.493
C8-O9	1.400
C1-H10	1.086
C1-H11	1.086
C1-H12	1.087
C5-H13	1.094
C5-H14	1.087
C7-H15	1.092
C8-H16	1.095
C8-H17	1.095
O9-H18	0.966

angle	value (degrees)
C1-S2-O3	108.2
C1-S2-O4	109.2
C1-S2-C5	103.7
O3-S2-O4	120.4
O3-S2-C5	107.2
O4-S2-C5	106.8
S2-C5-N6	110.6
C5-N6-C7	117.1
N6-C7-C8	119.3
C7-C8-O9	112.5

**CS(=O)(=O)C/N=C\CO**

bond	length (Å)
C1-S2	1.761
S2=O3	1.444
S2=O4	1.432
S2-C5	1.788
C5-N6	1.448
N6=C7	1.272
C7-C8	1.508
C8-O9	1.399
C1-H10	1.086
C1-H11	1.087
C1-H12	1.086
C5-H13	1.088
C5-H14	1.090
C7-H15	1.091
C8-H16	1.093
C8-H17	1.097
O9-H18	0.967

angle	value (degrees)
C1-S2-O3	107.5
C1-S2-O4	109.3
C1-S2-C5	104.1
O3-S2-O4	119.4
O3-S2-C5	107.7
O4-S2-C5	107.7
S2-C5-N6	111.0
C5-N6-C7	121.2
N6-C7-C8	133.9
C7-C8-O9	118.3